Conformers, calculated (isolated molecules, atoms numbered as in the SMILES, hydrogens last, from a machine-learned potential, ±0.004 eV)

**COC(=O)[C@@H]1CC[C@@H]1[S@@](C)=O**

conformer: shape | energy above the lowest (eV)
- 1: C1-O2-C3-O4 -11°; O2-C3-C5-C6 15°; C7-C8-S9-C10 -170° | 0.000
- 2: C1-O2-C3-O4 -7°; O2-C3-C5-C6 -18°; C7-C8-S9-C10 171° | 0.024
- 3: C1-O2-C3-O4 10°; O2-C3-C5-C6 -168°; C7-C8-S9-C10 82° | 0.039

**COC(=O)[C@@H]1CC[C@@H]1[S@](C)=O**

- 1: C1-O2-C3-O4 10°; O2-C3-C5-C6 174°; C7-C8-S9-C10 67° | 0.000
- 2: C1-O2-C3-O4 -9°; O2-C3-C5-C6 8°; C7-C8-S9-C10 69° | 0.053
- 3: C1-O2-C3-O4 0°; O2-C3-C5-C6 -28°; C7-C8-S9-C10 161° | 0.063
- 4: C1-O2-C3-O4 -3°; O2-C3-C5-C6 -29°; C7-C8-S9-C10 68° | 0.068
- 5: C1-O2-C3-O4 -3°; O2-C3-C5-C6 18°; C7-C8-S9-C10 -179° | 0.072

**COC(=O)[C@@H]1CC[C@H]1[S@@](C)=O**

- 1: C1-O2-C3-O4 0°; O2-C3-C5-C6 -90°; C7-C8-S9-C10 -68° | 0.000
- 2: C1-O2-C3-O4 0°; O2-C3-C5-C6 -178°; C7-C8-S9-C10 -65° | 0.027
- 3: C1-O2-C3-O4 -1°; O2-C3-C5-C6 -81°; C7-C8-S9-C10 -73° | 0.057
- 4: C1-O2-C3-O4 1°; O2-C3-C5-C6 -171°; C7-C8-S9-C10 -73° | 0.081
- 5: C1-O2-C3-O4 0°; O2-C3-C5-C6 -178°; C7-C8-S9-C10 -71° | 0.082

**COC(=O)[C@@H]1CC[C@H]1[S@](C)=O**

- 1: C1-O2-C3-O4 -1°; O2-C3-C5-C6 -71°; C7-C8-S9-C10 168° | 0.000
- 2: C1-O2-C3-O4 0°; O2-C3-C5-C6 -63°; C7-C8-S9-C10 171° | 0.002
- 3: C1-O2-C3-O4 -1°; O2-C3-C5-C6 123°; C7-C8-S9-C10 170° | 0.079
- 4: C1-O2-C3-O4 0°; O2-C3-C5-C6 105°; C7-C8-S9-C10 168° | 0.080

**COC(=O)[C@@H]1CC[C@@H]1[SiH3]**

- 1: C1-O2-C3-O4 2°; O2-C3-C5-C6 178° | 0.000
- 2: C1-O2-C3-O4 2°; O2-C3-C5-C6 -164° | 0.003
- 3: C1-O2-C3-O4 -2°; O2-C3-C5-C6 10° | 0.061
- 4: C1-O2-C3-O4 179°; O2-C3-C5-C6 -175° | 0.328

**COC(=O)[C@@H]1CC[C@H]1[SiH3]**

- 1: C1-O2-C3-O4 2°; O2-C3-C5-C6 -166° | 0.000
- 2: C1-O2-C3-O4 0°; O2-C3-C5-C6 -131° | 0.002
- 3: C1-O2-C3-O4 -1°; O2-C3-C5-C6 -103° | 0.002
- 4: C1-O2-C3-O4 0°; O2-C3-C5-C6 -137° | 0.035
- 5: C1-O2-C3-O4 1°; O2-C3-C5-C6 70° | 0.045